**Calculated isomers (gas phase, 298.15 K)**

**C4H6N2OS (±0.8 kJ/mol)**

isomer: ΔH relative to the lowest isomer listed (kJ/mol)
- C[S@](=O)C/N=C/C#N: 0
- C[S@](=O)C/N=C\C#N: 4

**C6H5BrS (±0.8 kJ/mol)**

- Br/C=C\c1cccs1: 0
- Br/C=C/c1cccs1: 1

**C13H14O2 (±3 kJ/mol)**

- CC(=O)Oc1cccc(/C=C/C2CC2)c1: 0
- C=C/C=C(/OC)C(=O)Cc1ccccc1: 44
- C#CCC[C@H](C=O)c1ccc(OC)cc1: 125